**Computed geometry of CCO[C@@H]1C[C@@H](NC(=O)n2ncnn2)[C@@H](F)CN1, C9H15FN6O2 (gas phase, Å, at the energy minimum)**

Rotational constants (GHz): 0.948, 0.188, 0.176

33
CCO[C@@H]1C[C@@H](NC(=O)n2ncnn2)[C@@H](F)CN1
H -2.099 -2.241 -4.658
H -0.751 -0.513 0.324
C 0.078 0.184 0.444
H 2.806 0.059 6.032
N 0.576 0.041 1.799
H 2.031 0.513 -0.387
C -1.747 -2.130 -3.633
F 0.582 2.492 0.427
H 1.522 0.304 2.025
H -1.147 -0.066 -3.866
H -2.602 -1.906 -2.997
N 0.107 1.374 -2.218
H -1.256 1.822 0.897
N 1.719 0.038 4.223
O -1.456 -0.388 2.752
N 0.415 -0.197 4.089
C 1.866 -0.068 5.529
C -0.727 -1.022 -3.551
C -0.458 1.583 0.194
N -0.209 -0.432 5.236
H -1.216 2.767 -1.421
O -0.293 -0.934 -2.199
H 1.507 -0.063 -2.686
H -1.787 1.100 -1.395
H -1.315 -3.074 -3.309
C -0.913 1.736 -1.243
H 0.137 -1.236 -4.190
C -0.274 -0.189 2.810
N 0.703 -0.355 6.163
C 0.677 0.058 -1.980
H 0.843 2.068 -2.231
H 1.503 -1.178 -0.423
C 1.177 -0.147 -0.554